Deprotonation enthalpies (computed, gas phase, 298.15 K, from a machine-learned potential, ±2 kJ/mol):

CSC(O)C=CNC(C)=O:

ion formed             atom  deprotonation enthalpy (kJ/mol)
CSC([O-])C=CNC(C)=O    O     1429
CSC(O)C=C[N-]C(C)=O    N     1456
[CH2-]C(=O)NC=CC(O)SC  C     1527

CSC=CC(O)c1ccc(C(F)(F)F)cc1:

ion formed                      atom  deprotonation enthalpy (kJ/mol)
CSC=CC([O-])c1ccc(C(F)(F)F)cc1  O     1487

C[Si](C)(C)C(O)C=C[N+](=O)[O-]:

ion formed                         atom  deprotonation enthalpy (kJ/mol)
C[Si](C)(C)C([O-])C=C[N+](=O)[O-]  O     1464

Cc1ccc(C(O)C=CC(=O)O)cc1:

ion formed                   atom  deprotonation enthalpy (kJ/mol)
Cc1ccc(C(O)C=CC(=O)[O-])cc1  O     1389
Cc1ccc(C([O-])C=CC(=O)O)cc1  O     1496

Cc1ccc(C(O)C=CCO)cc1:

ion formed               atom  deprotonation enthalpy (kJ/mol)
Cc1ccc(C([O-])C=CCO)cc1  O     1469

N#CC(O)C=COC(F)(F)F:

ion formed              atom  deprotonation enthalpy (kJ/mol)
N#CC([O-])C=COC(F)(F)F  O     1444
N#C[C-](O)C=COC(F)(F)F  C     1449

N#Cc1ccc(C=CC(O)B(O)O)cc1:

ion formed                    atom  deprotonation enthalpy (kJ/mol)
N#Cc1ccc(C=CC(O)B([O-])O)cc1  O     1456